Enthalpies of isomers, computed (isolated molecules, 298.15 K):

C6H10O (±0.7 kJ/mol):

isomer	enthalpy above the lowest of these (kJ/mol)
CC/C=C/C(C)=O	0
CC/C=C\C(C)=O	10

C9H9NO3 (±2 kJ/mol):

isomer	enthalpy above the lowest of these (kJ/mol)
O=COCc1ccccc1/C=N/O	0
OCCc1cc(-c2ccco2)on1	47
O=CCCc1ccc([N+](=O)[O-])cc1	122